Computed reaction thermochemistry (gas phase, 298.15 K, ±2 kJ/mol)

| reaction | heat of reaction (kJ/mol) |
| --- | --- |
| CCOC(=O)O + CO → CCOC(=O)OC + O | -19 |
| CCOC(=O)O + C → CC + COC(=O)O | 24 |
| CS(=O)(=O)COC(=O)O + ClCl → CS(=O)(=O)C(Cl)OC(=O)O + Cl | -99 |
| CS(=O)(=O)COC(=O)O + CO → COC(=O)OCS(C)(=O)=O + O | -22 |
| CS(=O)COC(=O)O + ClCl → O=C(O)OCS(=O)CCl + Cl | -106 |
| CS(=O)COC(=O)O + CO → COC(=O)OCS(C)=O + O | -21 |
| N#CCCOC(=O)O + O → NC(=O)CCOC(=O)O | -77 |
| N#CCCOC(=O)O + O → N#CCCO + O=C(O)O | 10 |
| NCOC(=O)O + CN → CNC(=O)OCN + O | -37 |
| NCOC(=O)O + ClCl → NC(Cl)OC(=O)O + Cl | -122 |
| O=C(O)OCC(F)(F)F + ClCl → O=C(O)OC(Cl)C(F)(F)F + Cl | -106 |
| O=C(O)OCC(F)(F)F + C → CCOC(=O)O + FC(F)F | 12 |